Enthalpies of homolysis, computed (isolated molecules, 298.15 K, some bonds left out, from a machine-learned potential, ±2 kJ/mol)

COC(=O)c1cccc(NC(=O)COC(C)=O)c1:

bond: radicals formed | enthalpy of homolysis (kJ/mol)
C-H: COC(=O)c1[c]c(NC(=O)COC(C)=O)ccc1 + [H] | 479.7
C-H: COC(=O)c1[c]ccc(NC(=O)COC(C)=O)c1 + [H] | 478.6
C-H: COC(=O)c1cc[c]c(NC(=O)COC(C)=O)c1 + [H] | 474.8
C-H: COC(=O)c1c[c]cc(NC(=O)COC(C)=O)c1 + [H] | 472.2
C-N: COC(=O)c1c[c]ccc1 + CC(=O)OCC([NH])=O | 467.9
C-C: CO[C]=O + CC(=O)OCC(=O)Nc1c[c]ccc1 | 450.9
C-O: C[O] + CC(=O)OCC(=O)Nc1cccc([C]=O)c1 | 421.1
N-H: COC(=O)c1cccc([N]C(=O)COC(C)=O)c1 + [H] | 414.1
C-H: [CH2]OC(=O)c1cccc(NC(=O)COC(C)=O)c1 + [H] | 413.9
C-H: [CH2]C(=O)OCC(=O)Nc1cccc(C(=O)OC)c1 + [H] | 412.3
C-O: COC(=O)c1cccc(NC(=O)C[O])c1 + C[C]=O | 408.8
C-C: COC(=O)c1cccc(NC(=O)CO[C]=O)c1 + [CH3] | 398.1
C-H: COC(=O)c1cccc(NC(=O)[CH]OC(C)=O)c1 + [H] | 385.0
C-O: [CH3] + CC(=O)OCC(=O)Nc1cccc(C([O])=O)c1 | 366.6
C-C: COC(=O)c1cccc(N[C]=O)c1 + [CH2]OC(C)=O | 360.5
C-N: COC(=O)c1cccc([NH])c1 + CC(=O)OC[C]=O | 358.5
C-O: [CH2]C(=O)Nc1cccc(C(=O)OC)c1 + CC([O])=O | 352.1

CC(=O)Nc1c[nH]cn1:

C-H: CC(=O)Nc1[c][nH]cn1 + [H] | 512.9
C-N: CC([NH])=O + [c]1c[nH]cn1 | 495.0
C-H: CC(=O)Nc1c[nH][c]n1 + [H] | 492.3
C-H: [CH2]C(=O)Nc1c[nH]cn1 + [H] | 408.9
N-H: CC(=O)[N]c1c[nH]cn1 + [H] | 405.3
N-H: CC(=O)NC1=C[N]C=N1 + [H] | 374.4
C-C: [CH3] + O=[C]Nc1c[nH]cn1 | 373.7
C-N: C[C]=O + [NH]c1c[nH]cn1 | 348.4

C#Cc1cccc2ccc(C(N)=O)cc12:

C-C: [C]#C + NC(=O)c1ccc2ccc[c]c2c1 | 589.3
C-H: [C]#Cc1cccc2ccc(C(N)=O)cc12 + [H] | 539.3
C-H: C#Cc1[c]ccc2ccc(C(N)=O)cc12 + [H] | 477.5
C-H: C#Cc1cc[c]c2ccc(C(N)=O)cc12 + [H] | 474.8
C-H: C#Cc1cccc2[c]cc(C(N)=O)cc12 + [H] | 474.1
C-H: C#Cc1c[c]cc2ccc(C(N)=O)cc12 + [H] | 473.4
C-H: C#Cc1cccc2c[c]c(C(N)=O)cc12 + [H] | 468.0
C-H: C#Cc1cccc2ccc(C(N)=O)[c]c12 + [H] | 467.4
N-H: C#Cc1cccc2ccc(C([NH])=O)cc12 + [H] | 462.8
C-C: C#Cc1cccc2cc[c]cc12 + N[C]=O | 422.9
C-N: C#Cc1cccc2ccc([C]=O)cc12 + [NH2] | 411.0

Nc1cc(N)[nH]n1:

C-H: Nc1[c]c(N)[nH]n1 + [H] | 504.8
C-N: [NH2] + Nc1c[c]n[nH]1 | 454.1
C-N: Nc1c[c][nH]n1 + [NH2] | 453.8
N-H: [NH]c1cc(N)[nH]n1 + [H] | 374.5
N-H: NC1=CC(N)=N[N]1 + [H] | 351.0
N-H: [NH]c1cc(N)n[nH]1 + [H] | 346.9

C1CC(C2CO2)C1:

C-H: [CH]1OC1C1CCC1 + [H] | 434.5
C-H: C1CC([C]2CO2)C1 + [H] | 426.8
C-H: [CH]1CCC1C1CO1 + [H] | 423.1
C-H: [CH]1CC(C2CO2)C1 + [H] | 419.8
C-C: [CH]1CCC1 + [CH]1CO1 | 408.4
C-H: C1C[C](C2CO2)C1 + [H] | 406.9

O=C(c1ccccn1)C1CCSCO1:

C-H: O=C(c1[c]cccn1)C1CCSCO1 + [H] | 480.9
C-H: O=C(c1cc[c]cn1)C1CCSCO1 + [H] | 475.1
C-H: O=C(c1c[c]ccn1)C1CCSCO1 + [H] | 469.4
C-H: O=C(c1ccc[c]n1)C1CCSCO1 + [H] | 450.7
C-H: O=C(c1ccccn1)C1[CH]CSCO1 + [H] | 418.6
C-C: O=[C]C1CCSCO1 + [c]1ccccn1 | 391.5
C-H: O=C(c1ccccn1)C1CCS[CH]O1 + [H] | 387.5